Bond dissociation enthalpy by substituent, calculated (gas phase, 298.15 K, ±0.5 kcal/mol)

substituent: molecule; product; bond dissociation enthalpy (kcal/mol)
2-thienyl: NCC(CS)c1cccs1; NC[C](CS)c1cccs1 + [H]; 83.9
4-chlorophenyl: NCC(CS)c1ccc(Cl)cc1; NC[C](CS)c1ccc(Cl)cc1 + [H]; 87.0
cyano: N#CC(CN)CS; N#C[C](CN)CS + [H]; 91.6
methylthio: CSC(CN)CS; CS[C](CN)CS + [H]; 92.1
2-hydroxyethyl: NCC(CS)CCO; NC[C](CS)CCO + [H]; 93.6
methyl: CC(CN)CS; C[C](CN)CS + [H]; 95.5
chloro: NCC(Cl)CS; NC[C](Cl)CS + [H]; 96.5
H: NCCCS; NC[CH]CS + [H]; 98.0
trifluoromethyl: NCC(CS)C(F)(F)F; NC[C](CS)C(F)(F)F + [H]; 98.5

formyl: C#CCNC(=O)C(N)C=O; C#CCN[C]=O + N[CH]C=O; 66.3
vinyl: C#CCNC(=O)C(N)C=C; C#CCN[C]=O + C=C[CH]N; 67.6
phenyl: C#CCNC(=O)C(N)c1ccccc1; C#CCN[C]=O + N[CH]c1ccccc1; 70.7
carbamoyl: C#CCNC(=O)C(N)C(N)=O; C#CCN[C]=O + N[CH]C(N)=O; 76.4
mercapto: C#CCNC(=O)C(N)S; C#CCN[C]=O + N[CH]S; 79.4
cyclopropyl: C#CCNC(=O)C(N)C1CC1; C#CCN[C]=O + N[CH]C1CC1; 82.5
chloro: C#CCNC(=O)C(N)Cl; C#CCN[C]=O + N[CH]Cl; 83.1
methoxy: C#CCNC(=O)C(N)OC; C#CCN[C]=O + CO[CH]N; 83.9
bromo: C#CCNC(=O)C(N)Br; C#CCN[C]=O + N[CH]Br; 85.0
hydroxymethyl: C#CCNC(=O)C(N)CO; C#CCN[C]=O + N[CH]CO; 85.1
acetoxy: C#CCNC(=O)C(N)OC(C)=O; C#CCN[C]=O + CC(=O)O[CH]N; 85.8
hydroxy: C#CCNC(=O)C(N)O; C#CCN[C]=O + N[CH]O; 87.6

phenyl: NCCC#CCc1ccccc1; NCCC#C[CH]c1ccccc1 + [H]; 78.6
ethynyl: C#CCC#CCCN; C#C[CH]C#CCCN + [H]; 80.3
formyl: NCCC#CCC=O; NCCC#C[CH]C=O + [H]; 82.4
methylthio: CSCC#CCCN; CS[CH]C#CCCN + [H]; 82.7
cyano: N#CCC#CCCN; N#C[CH]C#CCCN + [H]; 83.2
hydroxy: NCCC#CCO; NCCC#C[CH]O + [H]; 83.7
mercapto: NCCC#CCS; NCCC#C[CH]S + [H]; 84.3
carbamoyl: NCCC#CCC(N)=O; NCCC#C[CH]C(N)=O + [H]; 86.1
chloro: NCCC#CCCl; NCCC#C[CH]Cl + [H]; 87.0
methyl: CCC#CCCN; C[CH]C#CCCN + [H]; 88.4
aminomethyl: NCCC#CCCN; NC[CH]C#CCCN + [H]; 89.3
hydroxymethyl: NCCC#CCCO; NCCC#C[CH]CO + [H]; 89.7